## Computed geometry (isolated molecules, Å, at the energy minimum)

### C[S@@](=O)[C@H](O)/C=C/Cc1ccccc1, C11H14O2S

Rotational constants (GHz): 1.202, 0.286, 0.265

28
C11H14O2S
H -3.9848 2.3169 -0.3523
H 0.5750 -1.3800 2.1911
H -2.6877 -0.6289 -3.1752
C -2.7279 -0.2534 -2.1623
H 2.2724 1.4553 0.9669
C -3.4069 0.9283 -1.8836
S 2.9667 -0.1534 -0.7059
C 4.4561 0.8140 -0.4557
H -1.5706 -1.8725 -1.3584
H 0.1334 0.6169 -0.0769
H 5.1793 0.4738 -1.1920
C 0.6538 0.0652 0.6989
C -2.1017 -0.9550 -1.1384
H 3.0265 -1.1463 1.4987
C -3.4559 1.4013 -0.5771
C -2.1457 -0.4902 0.1758
C 0.0203 -0.8557 1.4220
C 2.1047 0.3815 0.8620
H 4.2264 1.8666 -0.6148
H 4.8213 0.6349 0.5531
O 2.7502 -0.2929 1.8880
O 3.3343 -1.5618 -0.3663
H -2.8674 1.0672 1.4600
H -3.8972 1.4732 -2.6776
H -1.4849 -2.3062 1.0832
H -1.9336 -1.0637 2.2238
C -2.8276 0.6953 0.4440
C -1.4285 -1.2304 1.2690

### C[S@@](=O)[C@H](O)/C=C\Cc1ccccc1, C11H14O2S

Rotational constants (GHz): 0.904, 0.505, 0.399

28
C11H14O2S
H 0.6580 1.1413 -1.9389
H 3.2162 -2.1796 -1.0630
H 1.1328 3.0422 0.4681
H 1.9558 0.4467 2.0766
C -0.8304 2.4466 -0.0960
C 2.6640 -1.3111 -0.7336
H -1.0054 0.1065 1.1607
C 1.2289 0.9437 0.1198
C 1.9434 -0.5503 -1.6476
O -3.0376 -0.0266 1.2270
H -2.7899 1.8934 -0.6153
H 3.2183 -1.5339 1.3300
C -1.8738 1.6129 -0.1090
C -1.8743 0.2624 0.5237
C 1.9529 0.1710 1.0293
H 0.0224 -2.0191 0.3273
H 1.9311 -0.8273 -2.6924
C 1.2297 0.5661 -1.2230
C 0.4846 2.1736 0.5946
H -3.6080 -0.5229 0.6015
H 0.3160 2.0800 1.6703
O -3.2333 -1.4052 -0.9674
H -1.5706 -2.4088 1.0768
S -1.7894 -1.0257 -0.8433
C 2.6656 -0.9473 0.6093
C -1.0143 -2.3039 0.1473
H -0.9340 3.3985 -0.6010
H -1.0586 -3.2231 -0.4316

### C[S@@](=O)[C@@H](O)/C=C/F, C4H7FO2S

Rotational constants (GHz): 3.585, 0.950, 0.861

15
C4H7FO2S
F 0.4296 1.2433 3.0230
C 0.7357 0.5862 1.8965
H 0.1532 -2.1460 0.3017
H -1.0062 -0.5654 1.9112
H -1.4979 1.4017 -0.3461
H 1.4382 -0.9851 -1.3080
O 1.4691 -0.7077 -0.3738
H 0.0812 1.3377 -1.1975
H 1.6862 0.8724 1.4760
C 0.2337 -1.0634 0.1510
C -0.9581 1.0169 -1.2081
O -0.2223 -1.2122 -2.3922
H -1.4456 1.3239 -2.1297
S -1.0132 -0.7736 -1.2021
C -0.0836 -0.3285 1.3981